**Calculated conformers of CN(C)/C=C/OCCO (isolated molecules, atoms numbered as in the SMILES, hydrogens last, ±0.4 kJ/mol)**

| conformer | shape | energy above the lowest (kJ/mol) |
| --- | --- | --- |
| 1 | C1-N2-C4-C5 -5°; C4-C5-O6-C7 -6°; C5-O6-C7-C8 -176°; O6-C7-C8-O9 62°; C7-C8-O9-H22 -52° | 0.0 |
| 2 | C1-N2-C4-C5 -5°; C4-C5-O6-C7 -2°; C5-O6-C7-C8 178°; O6-C7-C8-O9 -62°; C7-C8-O9-H22 52° | 0.3 |
| 3 | C1-N2-C4-C5 -4°; C4-C5-O6-C7 137°; C5-O6-C7-C8 170°; O6-C7-C8-O9 -61°; C7-C8-O9-H22 52° | 2.9 |
| 4 | C1-N2-C4-C5 138°; C4-C5-O6-C7 -136°; C5-O6-C7-C8 75°; O6-C7-C8-O9 59°; C7-C8-O9-H22 -47° | 5.0 |
| 5 | C1-N2-C4-C5 -136°; C4-C5-O6-C7 -6°; C5-O6-C7-C8 -79°; O6-C7-C8-O9 -58°; C7-C8-O9-H22 48° | 7.4 |